Geometry, computed (gas phase, Å, at the energy minimum):

32
C9H11N7O3S2
C 0.818 -2.605 0.711
C 0.140 1.263 -2.782
N 0.195 -0.476 2.773
H -2.980 1.970 -2.046
H -1.363 2.278 -4.024
H 0.968 -1.974 3.931
C -1.100 2.152 -2.976
O 3.579 -1.307 2.689
C 1.335 -1.086 3.418
N 0.320 0.546 1.947
C -0.250 0.227 -1.707
C 1.998 -2.012 1.098
H 1.776 -0.399 4.134
H 0.987 1.862 -2.457
O -0.279 2.689 0.033
H -0.055 -2.775 1.322
H 0.494 0.152 -0.914
C 2.415 -1.461 2.405
S -1.395 1.817 0.235
N -2.173 1.414 -2.294
C -0.925 0.667 1.506
N -1.761 -0.257 2.028
N 1.899 -2.764 -1.218
H -2.259 -0.081 -0.818
H 0.413 0.761 -3.707
N 0.802 -3.019 -0.585
C -1.602 0.706 -1.190
H -0.380 -0.764 -2.138
H -0.932 3.137 -2.537
S 3.032 -2.018 -0.244
N -1.030 -0.983 2.832
O -2.683 2.338 0.575
SMILES: O=C(Cn1nnc(S(=O)(=O)[C@@H]2CCCN2)n1)c1cnns1